Calculated tautomers (isolated molecules, 298.15 K, from a machine-learned potential, ±1.5 kJ/mol)

tautomer A: tautomer B, ΔH (A to B) (kJ/mol), ΔG (A to B) (kJ/mol)
OC(O)=CC(F)S: O=C(O)CC(F)S, -91, -93
OC=C(F)CC(F)(F)F: O=CC(F)CC(F)(F)F, -24, -25